**Calculated torsional energies (isolated molecules, the rest relaxed at each angle, atoms numbered as in the SMILES, hydrogens last, ±0.004 eV)**

C=NCC(C)C:

C1-N2-C3-C4 angle (degrees): relative energy (eV)
0: 0.146
60: 0.134
120: 0.000
180: 0.083
240: 0.000
300: 0.134

CSCC=S:

C1-S2-C3-C4 angle (degrees): relative energy (eV)
0: 0.244
60: 0.011
120: 0.142
180: 0.133
240: 0.142
300: 0.011